**Calculated effects of one substituent (isolated molecules, 298.15 K, ±0.02 eV)**

**Bond dissociation enthalpy**

substituent: molecule, product, bond dissociation enthalpy (eV)
silyl: COC(C[SiH3])OC, CO[CH]OC + [CH2][SiH3], 3.761
allyl: C=CCCC(OC)OC, [CH2]CC=C + CO[CH]OC, 3.862
4-chlorophenyl: COC(Cc1ccc(Cl)cc1)OC, CO[CH]OC + [CH2]c1ccc(Cl)cc1, 3.327
4-fluorophenyl: COC(Cc1ccc(F)cc1)OC, CO[CH]OC + [CH2]c1ccc(F)cc1, 3.341
carboxy: COC(CC(=O)O)OC, CO[CH]OC + [CH2]C(=O)O, 3.668

aminomethyl: CC(=O)Nc1cc(CN)[nH]n1, CC(=O)Nc1[c]c(CN)[nH]n1 + [H], 5.280
acetamido: CC(=O)Nc1cc(NC(C)=O)[nH]n1, CC(=O)Nc1[c]c(NC(C)=O)[nH]n1 + [H], 5.289
acetyl: CC(=O)Nc1cc(C(C)=O)[nH]n1, CC(=O)Nc1[c]c(C(C)=O)[nH]n1 + [H], 5.276
formyl: CC(=O)Nc1cc(C=O)[nH]n1, CC(=O)Nc1[c]c(C=O)[nH]n1 + [H], 5.292
carboxymethyl: CC(=O)Nc1cc(CC(=O)O)[nH]n1, CC(=O)Nc1[c]c(CC(=O)O)[nH]n1 + [H], 5.277

**Hydration of the carbonyl group with O**

substituent: molecule, product, reaction enthalpy (eV)
hydroxy: COCCC(=O)CO, COCCC(O)(O)CO, -0.348
methyl: CCC(=O)CCOC, CCC(O)(O)CCOC, -0.315
propynyl: CC#CCC(=O)CCOC, CC#CCC(O)(O)CCOC, -0.403
H: COCCC(C)=O, COCCC(C)(O)O, -0.352
4-(trifluoromethyl)phenyl: COCCC(=O)Cc1ccc(C(F)(F)F)cc1, COCCC(O)(O)Cc1ccc(C(F)(F)F)cc1, -0.415